Calculated conformers of O/N=C/[C@H]1CCCC[C@]2(Cl)[C@@H](O)CC[C@H]12 (isolated molecules, atoms numbered as in the SMILES, hydrogens last, machine-learned potential, ±0.4 kJ/mol)

| conformer | shape | relative energy (kJ/mol) |
| --- | --- | --- |
| 1 | H16-O1-N2-C3 180°; N2-C3-C4-C5 119°; C9-C11-O12-H28 54° | 0.0 |
| 2 | H16-O1-N2-C3 180°; N2-C3-C4-C5 119°; C9-C11-O12-H28 -54° | 7.1 |
| 3 | H16-O1-N2-C3 180°; N2-C3-C4-C5 -123°; C9-C11-O12-H28 -52° | 9.4 |
| 4 | H16-O1-N2-C3 180°; N2-C3-C4-C5 -3°; C9-C11-O12-H28 -53° | 12.7 |